Acidities, computed (gas phase, 298.15 K, ±2 kJ/mol):

**CC(C)C=CC(Br)C=O**

| ion formed | atom | deprotonation enthalpy (kJ/mol) |
| --- | --- | --- |
| CC(C)C=C[C-](Br)C=O | C | 1429.2 |

**CC(C)C=CC(C=O)C=O**

| ion formed | atom | deprotonation enthalpy (kJ/mol) |
| --- | --- | --- |
| CC(C)C=C[C-](C=O)C=O | C | 1370.6 |

**CC(C)C=CCC=O**

| ion formed | atom | deprotonation enthalpy (kJ/mol) |
| --- | --- | --- |
| CC(C)C=C[CH-]C=O | C | 1469.1 |

**CC(C=O)C=CCC(=O)O**

| ion formed | atom | deprotonation enthalpy (kJ/mol) |
| --- | --- | --- |
| CC(C=O)C=CCC(=O)[O-] | O | 1406.2 |
| C[C-](C=O)C=CCC(=O)O | C | 1425.1 |
| CC(C=O)C=C[CH-]C(=O)O | C | 1447.3 |

**CC=CC(C=O)[Si](C)(C)C**

| ion formed | atom | deprotonation enthalpy (kJ/mol) |
| --- | --- | --- |
| CC=C[C-](C=O)[Si](C)(C)C | C | 1453.0 |

**CCC(C=O)C=Cc1ccc(OC)cc1**

| ion formed | atom | deprotonation enthalpy (kJ/mol) |
| --- | --- | --- |
| CC[C-](C=O)C=Cc1ccc(OC)cc1 | C | 1423.3 |

**CCC=CC(C=O)C1CO1**

| ion formed | atom | deprotonation enthalpy (kJ/mol) |
| --- | --- | --- |
| CCC=C[C-](C=O)C1CO1 | C | 1447.9 |

**CCC=CCC=O**

| ion formed | atom | deprotonation enthalpy (kJ/mol) |
| --- | --- | --- |
| CCC=C[CH-]C=O | C | 1468.9 |

**CN(C)C=CC(C=O)CO**

| ion formed | atom | deprotonation enthalpy (kJ/mol) |
| --- | --- | --- |
| CN(C)C=C[C-](C=O)CO | C | 1449.9 |
| CN(C)C=CC(C=O)C[O-] | O | 1539.2 |

**CN(C)C=CC(Cl)C=O**

| ion formed | atom | deprotonation enthalpy (kJ/mol) |
| --- | --- | --- |
| CN(C)C=C[C-](Cl)C=O | C | 1452.0 |

**CN(C)C=CCC=O**

| ion formed | atom | deprotonation enthalpy (kJ/mol) |
| --- | --- | --- |
| CN(C)C=C[CH-]C=O | C | 1487.8 |

**COC(=O)C(C=O)C=C[Si](C)(C)C**

| ion formed | atom | deprotonation enthalpy (kJ/mol) |
| --- | --- | --- |
| COC(=O)[C-](C=O)C=C[Si](C)(C)C | C | 1369.3 |